## Calculated dissociation curves (gas phase, molecules kept rigid in the shapes that they have in contact, zero with the same shapes far apart, machine-learned potential, ±0.1 kcal/mol)

### C/N=N/CCCl and C=O, Cl···C

distance (Å)	interaction energy (kcal/mol)
2.81	-1.4
3.01	-3.0
3.21	-3.4
3.41	-3.2
3.61	-2.8
3.91	-2.1
4.21	-1.6
4.71	-1.0
5.21	-0.6
6.21	-0.3
7.21	-0.2
9.21	-0.1

### O=C=CC(F)F and N, C···N

distance (Å)	interaction energy (kcal/mol)
2.71	-3.5
2.91	-4.8
3.11	-5.1
3.31	-4.9
3.51	-4.4
3.81	-3.6
4.11	-2.8
4.61	-1.8
5.11	-1.2
6.11	-0.5
7.11	-0.2
9.11	-0.1

### C=C(C)C(C)C and COC=O, C···C

distance (Å)	interaction energy (kcal/mol)
3.03	-1.4
3.23	-3.0
3.43	-3.3
3.63	-3.1
3.83	-2.7
4.13	-2.1
4.43	-1.5
4.93	-0.9
5.43	-0.5
6.43	-0.2
7.43	-0.1
9.43	0.0

### O=C(O)CCP and Nc1ccccc1, P···H

distance (Å)	interaction energy (kcal/mol)
2.48	-4.8
2.68	-7.2
2.88	-7.8
3.08	-7.4
3.28	-6.7
3.58	-5.4
3.88	-4.2
4.38	-2.7
4.88	-1.7
5.88	-0.7
6.88	-0.3
8.88	-0.1